Computed reaction energies (gas phase, 298.15 K, machine-learned potential, ±0.7 kcal/mol)

reaction                                                                                          type                                             heat of reaction (kcal/mol)  Gibbs energy of reaction (kcal/mol)  log10 K
C=Cc1ncc(N(C)C)cn1 + nitric acid (O[N+](=O)[O-]) -> C=Cc1ncc(N(C)C)c([N+](=O)[O-])n1 + water (O)  nitration of the aromatic ring with nitric acid  -24.2                        -22.7                                16.6
C=Cc1ncc(N(C)C)cn1 + hydrogen bromide (Br) -> CC(Br)c1ncc(N(C)C)cn1                               addition of hydrogen bromide to the C=C bond     -16.1                        -5.3                                 3.9
C#Cc1cc(OC(C)=O)on1 + hydrogen ([H][H]) -> C=Cc1cc(OC(C)=O)on1                                    hydrogenation of the C#C bond to C=C             -45.1                        -36.2                                26.5
O=C1NC(Cc2ccccc2)C1CO + methane (C) -> CC1NC(=O)C1CO + toluene (Cc1ccccc1)                        exchange of groups with methane                  3.6                          0.6                                  -0.4
O=C1NC(Cc2ccccc2)C1CO -> O=CC1C(=O)NC1Cc1ccccc1 + hydrogen ([H][H])                               loss of hydrogen from the alcohol                19.4                         10.2                                 -7.5
COC(O)(S)CCN + methane (C) -> CCCN + COC(O)S                                                      exchange of groups with methane                  11.9                         8.5                                  -6.2
COC(O)(S)CCN + methane (C) -> CCC(O)(S)OC + methylamine (CN)                                      exchange of groups with methane                  9.3                          6.9                                  -5.1